**Calculated enthalpies of isomers of C12H15FO (isolated molecules, 298.15 K, machine-learned potential, ±1 kJ/mol)**

{"isomer": "CC(C)/C=C/OCc1ccc(F)cc1", "delta_h_relative_to_the_lowest_isomer_listed_kj_per_mol": 0}
{"isomer": "CC(C)/C=C\\OCc1ccc(F)cc1", "delta_h_relative_to_the_lowest_isomer_listed_kj_per_mol": 3}